A distorted molecule, calculated positions (Å) and forces (kJ/mol/Å, ±0.9). Atoms in the order of the SMILES, hydrogens last

## O=C(CCCl)NCS

Energy above the relaxed shape: 105.7 kJ/mol

Positions:
O1 1.399 0.624 0.110
C2 0.268 0.505 -0.116
C3 -0.958 1.047 0.727
C4 -0.623 0.672 2.126
Cl5 -0.859 -1.023 2.390
N6 -0.170 -0.132 -1.287
C7 0.732 -0.918 -2.132
S8 1.306 -2.423 -1.402
H9 -1.910 0.837 0.396
H10 -0.793 2.189 0.631
H11 0.352 0.959 2.493
H12 -1.402 1.246 2.765
H13 -1.198 -0.395 -1.266
H14 1.645 -0.235 -2.236
H15 0.262 -1.109 -2.987
H16 1.983 -1.949 -0.376

Forces:
O1 400.0 78.4 161.5
C2 -566.0 -126.1 -286.2
C3 513.9 258.6 -35.6
C4 -264.7 206.4 198.2
Cl5 -4.8 -111.9 20.4
N6 -208.5 -35.0 53.6
C7 283.0 333.7 425.8
S8 -22.0 -163.7 -28.6
H9 -180.9 -87.6 -64.2
H10 -45.6 -151.0 24.4
H11 24.0 3.8 -43.1
H12 129.1 -107.8 -54.4
H13 200.0 29.2 -17.3
H14 -127.8 -96.5 -39.6
H15 -149.9 -83.4 -343.3
H16 20.1 53.0 28.5